Bonds broken and formed (computed, isolated molecules, 298.15 K, bond dissociation enthalpies in kcal/mol, from a machine-learned potential, ±0.5 kcal/mol)

OCCNCO + ClCl (chlorine) → OCNC(Cl)CO + Cl (hydrogen chloride)
Broken: C-H in OCCNCO 91.8, Cl-Cl in ClCl (chlorine) 57.8
Formed: C-Cl in OCNC(Cl)CO 80.9, H-Cl in Cl (hydrogen chloride) 103.0
ΔH = 149.6 - 183.9 = -34.3 kcal/mol